Geometry of O=[N+]([O-])[C@@H]1CNCCC[C@@H](/C=N\O)C1, C8H15N3O3, computed (gas phase, Å, at the energy minimum):

Rotational constants (GHz): 0.721, 0.667, 0.407

29
O=[N+]([O-])[C@@H]1CNCCC[C@@H](/C=N\O)C1 C8H15N3O3
O 1.54 0.73 3.04
N 1.01 -0.26 2.59
O 0.78 -1.29 3.22
C 0.66 -0.27 1.12
C 1.97 -0.64 0.41
N 1.95 -0.26 -0.99
C 1.24 -1.16 -1.89
C -0.28 -1.04 -1.74
C -0.78 0.41 -1.68
C -1.10 0.97 -0.29
C -2.25 0.22 0.31
N -3.05 0.63 1.22
O -2.72 1.93 1.64
C 0.07 1.07 0.70
H -0.07 -1.07 1.05
H 2.17 -1.70 0.57
H 2.76 -0.06 0.89
H 2.90 -0.15 -1.31
H 1.53 -2.21 -1.75
H 1.51 -0.87 -2.90
H -0.73 -1.55 -2.59
H -0.61 -1.60 -0.87
H -0.03 1.06 -2.15
H -1.69 0.50 -2.28
H -1.45 2.00 -0.43
H -2.50 -0.78 -0.03
H -3.39 2.11 2.30
H -0.30 1.59 1.59
H 0.86 1.69 0.26